**Calculated enthalpies of isomers of C6H11N3O (gas phase, 298.15 K, from a machine-learned potential, ±0.2 kcal/mol)**

{"isomer": "CC(=O)N/C=C/C=N\\CN", "relative_enthalpy_kcal_per_mol": 4.4}
{"isomer": "CC(=O)N/C=C\\C=N/CN", "relative_enthalpy_kcal_per_mol": 2.8}
{"isomer": "CC(=O)N/C=C/C=N/CN", "relative_enthalpy_kcal_per_mol": 0.0}